# Conformers, computed (gas phase, atoms numbered as in the SMILES, hydrogens last, machine-learned potential, ±0.4 kJ/mol)

## O=S(=O)(C1CCCC1)[C@H]1C[C@@H]2CCNC[C@H]2C1

{"conformer": "1", "shape": "O1-S2-C4-C5 -175°; O1-S2-C9-C10 -63°; C10 on C11 equatorial; C17 on C16 equatorial", "delta_e_kj_per_mol": 0.0}
{"conformer": "2", "shape": "O1-S2-C4-C5 -71°; O1-S2-C9-C10 66°; C10 on C11 equatorial; C17 on C16 equatorial", "delta_e_kj_per_mol": 5.7}
{"conformer": "3", "shape": "O1-S2-C4-C5 71°; O1-S2-C9-C10 -71°; C10 on C11 equatorial; C17 on C16 equatorial", "delta_e_kj_per_mol": 6.1}
{"conformer": "4", "shape": "O1-S2-C4-C5 80°; O1-S2-C9-C10 59°; C10 on C11 equatorial; C17 on C16 equatorial", "delta_e_kj_per_mol": 11.7}
{"conformer": "5", "shape": "O1-S2-C4-C5 -47°; O1-S2-C9-C10 -76°; C10 on C11 equatorial; C17 on C16 equatorial", "delta_e_kj_per_mol": 11.8}

## O=S(=O)(C1CCCC1)[C@@H]1C[C@@H]2CCNC[C@@H]2C1

{"conformer": "1", "shape": "O1-S2-C4-C5 -174°; O1-S2-C9-C10 51°; C10 on C11 equatorial; C17 on C16 axial", "delta_e_kj_per_mol": 0.0}
{"conformer": "2", "shape": "O1-S2-C4-C5 70°; O1-S2-C9-C10 -64°; C10 on C11 equatorial; C17 on C16 axial", "delta_e_kj_per_mol": 0.2}
{"conformer": "3", "shape": "O1-S2-C4-C5 58°; O1-S2-C9-C10 49°; C10 on C11 equatorial; C17 on C16 axial", "delta_e_kj_per_mol": 0.8}
{"conformer": "4", "shape": "O1-S2-C4-C5 61°; O1-S2-C9-C10 -65°; C10 on C11 equatorial; C17 on C16 axial", "delta_e_kj_per_mol": 3.6}
{"conformer": "5", "shape": "O1-S2-C4-C5 53°; O1-S2-C9-C10 -55°; C10 on C11 equatorial; C17 on C16 axial", "delta_e_kj_per_mol": 4.9}

## CC(C)(CNO)[C@H]1C[C@@](F)([N+](=O)[O-])CN1C(=O)OC1CCCC1

{"conformer": "1", "shape": "C1-C2-C4-N5 -170°; C2-C4-N5-O6 -148°; C4-N5-O6-H33 125°; C1-C2-C7-C8 175°; C8-C9-N11-O12 -117°; hydrogen bond O6-H···O13 2.10 Å", "delta_e_kj_per_mol": 0.0}
{"conformer": "2", "shape": "C1-C2-C4-N5 -68°; C2-C4-N5-O6 174°; C4-N5-O6-H33 128°; C1-C2-C7-C8 175°; C8-C9-N11-O12 -124°", "delta_e_kj_per_mol": 0.5}
{"conformer": "3", "shape": "C1-C2-C4-N5 177°; C2-C4-N5-O6 -68°; C4-N5-O6-H33 -123°; C1-C2-C7-C8 -65°; C8-C9-N11-O12 -122°", "delta_e_kj_per_mol": 1.3}
{"conformer": "4", "shape": "C1-C2-C4-N5 58°; C2-C4-N5-O6 -94°; C4-N5-O6-H33 129°; C1-C2-C7-C8 -64°; C8-C9-N11-O12 -123°", "delta_e_kj_per_mol": 3.5}
{"conformer": "5", "shape": "C1-C2-C4-N5 178°; C2-C4-N5-O6 53°; C4-N5-O6-H33 130°; C1-C2-C7-C8 175°; C8-C9-N11-O12 -120°; hydrogen bond N5-H···O13 2.22 Å", "delta_e_kj_per_mol": 10.4}